Computed isomers of C2H4N2O2S (gas phase, 298.15 K, ±1.4 kJ/mol)

isomer                 enthalpy above the lowest of these (kJ/mol)
NC(=S)C[N+](=O)[O-]    384
CS(=O)(=O)C=[N+]=[N-]  336
N#CCS(N)(=O)=O         181
O=CNC(=O)NS            89
NC(=S)NC(=O)O          0